Isomers (computed, gas phase, 298.15 K, ±1 kJ/mol):

C5H7NOS:

isomer: relative enthalpy (kJ/mol)
C#C[C@H]1N[C@H]1[S@](C)=O: 14
C#C[C@H]1N[C@H]1[S@@](C)=O: 9
C#C[C@H]1N[C@@H]1[S@@](C)=O: 3
C#C[C@H]1N[C@@H]1[S@](C)=O: 0

C10H19NO2:

CC(=O)N[C@H]1C[C@@H](C(C)(C)C)CO1: 3
CC(=O)N[C@H]1C[C@H](C(C)(C)C)CO1: 0

C9H11F3O2:

C=CC[C@H]1CC[C@@H](OC(F)(F)F)C1=O: 1
C=CC[C@H]1CC[C@H](OC(F)(F)F)C1=O: 0